Computed electron affinities of radicals (isolated molecules, 298.15 K, from a machine-learned potential, ±2 kJ/mol)

radical	anion	electron affinity (kJ/mol)
C=COCC(=C)C[NH]	C=COCC(=C)C[NH-]	103
[CH2]C(=O)NC(=C)COC=C	C=COCC(=C)NC([CH2-])=O	184
C=COCC(=C)[O]	C=COCC(=C)[O-]	199
[CH2]S(=O)C(=C)COC=C	C=COCC(=C)S([CH2-])=O	204
[CH2]C(=O)OC(=C)COC=C	C=COCC(=C)OC([CH2-])=O	216
C=COCC(=C)C[O]	C=COCC(=C)C[O-]	217
C=COCC(=C)[S]	C=COCC(=C)[S-]	232
C=COCC(=C)[N]C(C)=O	C=COCC(=C)[N-]C(C)=O	249